Effects of one substituent, computed (gas phase, 298.15 K, from a machine-learned potential, ±0.6 kcal/mol)

Bond dissociation enthalpy

substituent: molecule, product, bond dissociation enthalpy (kcal/mol)
dimethylamino: CC(=O)Nc1cc(N(C)C)ccn1, CC(=O)Nc1[c]c(N(C)C)ccn1 + [H], 112.5
cyclopropyl: CC(=O)Nc1cc(C2CC2)ccn1, CC(=O)Nc1[c]c(C2CC2)ccn1 + [H], 113.3
aminomethyl: CC(=O)Nc1cc(CN)ccn1, CC(=O)Nc1[c]c(CN)ccn1 + [H], 113.4
methoxy: COc1ccnc(NC(C)=O)c1, COc1[c]c(NC(C)=O)ncc1 + [H], 113.6
mercapto: CC(=O)Nc1cc(S)ccn1, CC(=O)Nc1[c]c(S)ccn1 + [H], 114.0
benzyl: CC(=O)Nc1cc(Cc2ccccc2)ccn1, CC(=O)Nc1[c]c(Cc2ccccc2)ccn1 + [H], 114.0
acetamido: CC(=O)Nc1ccnc(NC(C)=O)c1, CC(=O)Nc1[c]c(NC(C)=O)ncc1 + [H], 114.2
H: 2-acetamidopyridine (CC(=O)Nc1ccccn1), CC(=O)Nc1[c]cccn1 + [H], 114.2
methylsulfonyl: CC(=O)Nc1cc(S(C)(=O)=O)ccn1, CC(=O)Nc1[c]c(S(C)(=O)=O)ccn1 + [H], 114.2
hydroxy: CC(=O)Nc1cc(O)ccn1, CC(=O)Nc1[c]c(O)ccn1 + [H], 114.5
formyl: CC(=O)Nc1cc(C=O)ccn1, CC(=O)Nc1[c]c(C=O)ccn1 + [H], 114.5
amino: CC(=O)Nc1cc(N)ccn1, CC(=O)Nc1[c]c(N)ccn1 + [H], 114.6
bromo: CC(=O)Nc1cc(Br)ccn1, CC(=O)Nc1[c]c(Br)ccn1 + [H], 115.1
methoxycarbonyl: COC(=O)c1ccnc(NC(C)=O)c1, COC(=O)c1[c]c(NC(C)=O)ncc1 + [H], 115.1
carboxy: CC(=O)Nc1cc(C(=O)O)ccn1, CC(=O)Nc1[c]c(C(=O)O)ccn1 + [H], 115.3
ethynyl: C#Cc1ccnc(NC(C)=O)c1, C#Cc1[c]c(NC(C)=O)ncc1 + [H], 115.3
trifluoromethyl: CC(=O)Nc1cc(C(F)(F)F)ccn1, CC(=O)Nc1[c]c(C(F)(F)F)ccn1 + [H], 115.3
cyano: CC(=O)Nc1cc(C#N)ccn1, CC(=O)Nc1[c]c(C#N)ccn1 + [H], 115.6
chloro: CC(=O)Nc1cc(Cl)ccn1, CC(=O)Nc1[c]c(Cl)ccn1 + [H], 115.6
nitro: CC(=O)Nc1cc([N+](=O)[O-])ccn1, CC(=O)Nc1[c]c([N+](=O)[O-])ccn1 + [H], 116.8

Deprotonation enthalpy

substituent: molecule, product, deprotonation enthalpy (kcal/mol)
nitro: COP(=O)(OC)OCC(=O)NC[N+](=O)[O-], COP(=O)(OC)OCC(=O)[N-]C[N+](=O)[O-], 337.4
chloro: COP(=O)(OC)OCC(=O)NCCl, COP(=O)(OC)OCC(=O)[N-]CCl, 339.4
trifluoromethyl: COP(=O)(OC)OCC(=O)NCC(F)(F)F, COP(=O)(OC)OCC(=O)[N-]CC(F)(F)F, 339.8
methoxycarbonyl: COC(=O)CNC(=O)COP(=O)(OC)OC, COC(=O)C[N-]C(=O)COP(=O)(OC)OC, 346.5
amino: COP(=O)(OC)OCC(=O)NCN, COP(=O)(OC)OCC(=O)[N-]CN, 348.0
methyl: CCNC(=O)COP(=O)(OC)OC, CC[N-]C(=O)COP(=O)(OC)OC, 351.4
H: CNC(=O)COP(=O)(OC)OC, C[N-]C(=O)COP(=O)(OC)OC, 352.5